Calculated tautomers (gas phase, 298.15 K, ±2 kJ/mol)

tautomer A,tautomer B,ΔH (A to B) (kJ/mol),ΔG (A to B) (kJ/mol)
CC(=O)OCCc1cccc(N)c1,C=C(O)OCCc1cccc(N)c1,108.3,110.0
CC(=O)OCCc1cccc(O)c1,CC(=O)OCCC1=CC=CC(=O)C1,71.9,71.1
CC(=O)OCCc1cccc(O)c1,C=C(O)OCC=C1C=CCC(O)=C1,216.0,216.9
CC(=O)OCCc1cccc(O)c1,CC(=O)OCCC1=CC(=O)CC=C1,72.1,69.3
CC(=O)OCCc1cccc(O)c1,C=C(O)OCCc1cccc(O)c1,109.0,110.6
CC(=O)OCCc1cccc(S)c1,CC(=O)OCC=C1C=C(S)C=CC1,124.0,123.2
CC(=O)OCCc1cccc(S)c1,C=C(O)OCC=C1CC=CC(=S)C1,236.6,240.4
CC(=O)OCCc1cccc(S)c1,C=C(O)OCCC1=CC(=S)CC=C1,209.2,212.3
CC(=O)OCCc1cccc(S)c1,C=C(O)OCC=C1C=CCC(S)=C1,218.1,220.1
CC(=O)OCCc1cccc([N+](=O)[O-])c1,C=C(O)OCCc1cccc([N+](=O)[O-])c1,109.5,110.2